# Heats of reaction (calculated, gas phase, 298.15 K, machine-learned potential, ±0.02 eV)

{"reaction": "CN(C)CS(C)(=O)=O + chlorine (ClCl) -> CN(C)CS(=O)(=O)CCl + hydrogen chloride (Cl)", "delta_h_ev": -1.036, "delta_g_ev": -1.005}
{"reaction": "CN(C)CS(C)(=O)=O + chlorine (ClCl) -> CN(CCl)CS(C)(=O)=O + hydrogen chloride (Cl)", "delta_h_ev": -1.439, "delta_g_ev": -1.419}
{"reaction": "NC(=O)N1CCNCC1 + chlorine (ClCl) -> NC(=O)N1CCNC(Cl)C1 + hydrogen chloride (Cl)", "delta_h_ev": -1.590, "delta_g_ev": -1.550}
{"reaction": "NC(=O)N1CCNCC1 + chlorine (ClCl) -> NC(=O)N1CCNCC1Cl + hydrogen chloride (Cl)", "delta_h_ev": -1.519, "delta_g_ev": -1.479}
{"reaction": "O=S(=O)(O)OCS + chlorine (ClCl) -> O=S(=O)(O)OC(S)Cl + hydrogen chloride (Cl)", "delta_h_ev": -1.002, "delta_g_ev": -1.006}
{"reaction": "O=S(=O)(O)OCS + water (O) -> O=S(=O)(O)O + OCS", "delta_h_ev": 0.161, "delta_g_ev": 0.082}
{"reaction": "COC(=O)C=C[N+](=O)[O-] + chlorine (ClCl) -> O=C(C=C[N+](=O)[O-])OCCl + hydrogen chloride (Cl)", "delta_h_ev": -1.172, "delta_g_ev": -1.140}
{"reaction": "COC(=O)C=C[N+](=O)[O-] + hydrogen ([H][H]) -> COC(=O)CC[N+](=O)[O-]", "delta_h_ev": -1.444, "delta_g_ev": -1.059}
{"reaction": "FC(F)(F)C=CCBr + 1,3-butadiene (C=CC=C) -> FC(F)(F)C1CC=CCC1CBr", "delta_h_ev": -1.829, "delta_g_ev": -1.147}
{"reaction": "FC(F)(F)C=CCBr + hydrogen bromide (Br) -> FC(F)(F)C(Br)CCBr", "delta_h_ev": -0.716, "delta_g_ev": -0.215}
{"reaction": "CB(C)CC1CC1 + hydrogen ([H][H]) -> CB(C)CC(C)C", "delta_h_ev": -1.626, "delta_g_ev": -1.259}
{"reaction": "CC#CCC(=O)Cl + chlorine (ClCl) -> O=C(Cl)CC#CCCl + hydrogen chloride (Cl)", "delta_h_ev": -1.014, "delta_g_ev": -0.976}
{"reaction": "CC#CCC(=O)Cl + methane (C) -> CC#CC + acetyl chloride (CC(=O)Cl)", "delta_h_ev": -0.027, "delta_g_ev": -0.074}